Proton affinities, computed (isolated molecules, 298.15 K, from a machine-learned potential, ±2 kJ/mol)

Oc1ccn(C(F)F)n1:

ion formed: atom; proton affinity (kJ/mol)
Oc1ccn(C(F)F)[nH+]1: N; 866
[OH2+]c1ccn(C(F)F)n1: O; 704

Oc1ccnn1C(F)F:

Oc1cc[nH+]n1C(F)F: N; 889
[OH2+]c1ccnn1C(F)F: O; 684

Oc1ccnnc1:

Oc1cc[nH+]nc1: N; 931
Oc1ccn[nH+]c1: N; 917
[OH2+]c1ccnnc1: O; 667

Oc1ccnnn1:

Oc1cc[nH+]nn1: N; 877
Oc1ccn[nH+]n1: N; 876
Oc1ccnn[nH+]1: N; 851
[OH2+]c1ccnnn1: O; 653

Oc1cnc(Br)cc1Cl:

Oc1c[nH+]c(Br)cc1Cl: N; 897

Oc1cnc(C(F)F)[nH]1:

Oc1c[nH+]c(C(F)F)[nH]1: N; 913
[OH2+]c1cnc(C(F)F)[nH]1: O; 669

Oc1cnc(NC(F)F)cc1Oc1cccnc1:

Oc1c[nH+]c(NC(F)F)cc1Oc1cccnc1: N; 948
Oc1cnc(NC(F)F)cc1Oc1ccc[nH+]c1: N; 936
Oc1cnc([NH2+]C(F)F)cc1Oc1cccnc1: N; 852
Oc1cnc(NC(F)F)cc1[OH+]c1cccnc1: O; 755
[OH2+]c1cnc(NC(F)F)cc1Oc1cccnc1: O; 750

Oc1cnn[nH]1:

Oc1c[nH+]n[nH]1: N; 901
Oc1cn[nH+][nH]1: N; 860
[OH2+]c1cnn[nH]1: O; 639

Oc1cnncc1F:

Oc1cn[nH+]cc1F: N; 905
Oc1c[nH+]ncc1F: N; 901
[OH2+]c1cnncc1F: O; 644

Oc1cnncn1:

Oc1cn[nH+]cn1: N; 891
Oc1c[nH+]ncn1: N; 866
Oc1cnnc[nH+]1: N; 817
[OH2+]c1cnncn1: O; 650

Oc1cnnn1C(F)F:

Oc1c[nH+]nn1C(F)F: N; 877
Oc1cn[nH+]n1C(F)F: N; 840
[OH2+]c1cnnn1C(F)F: O; 641

Oc1cnnnc1:

Oc1cn[nH+]nc1: N; 897
Oc1cnn[nH+]c1: N; 867
[OH2+]c1cnnnc1: O; 632